Geometry (computed, gas phase, Å, at the energy minimum)

23
C9H11ClOSi
H -3.4152 1.6093 0.7717
C 1.7349 -1.6820 -0.1308
C 1.0868 -1.9558 1.2005
C -1.4859 2.2247 1.4692
Si 0.2801 -0.2713 -2.0396
H -2.4926 0.3172 -1.1184
C -0.1097 2.1837 1.2836
H 1.7534 -1.6645 2.0058
H 1.4791 1.4256 0.0801
H 0.5412 2.7144 1.9626
H 1.5133 -2.3808 -2.1281
C 0.8945 -1.9201 -1.3571
C -0.4342 0.7643 -0.6665
H -0.7734 -0.5332 -3.0414
C 0.4051 1.4562 0.2175
H 1.4160 0.4339 -2.6587
C -2.3485 1.5570 0.6112
H 0.0435 -2.5661 -1.1403
H 0.8485 -3.0171 1.2794
O 2.8671 -1.2526 -0.2178
Cl -2.1371 3.1292 2.7925
C -1.8149 0.8324 -0.4491
H 0.1479 -1.4045 1.2737

Structure: CC(=O)C[SiH2]c1ccc(Cl)cc1